**Computed reaction enthalpies from bond strengths (isolated molecules, 298.15 K, bond dissociation enthalpies in kJ/mol, ±2 kJ/mol)**

C[Si](C)(C)OC=CS + C (methane) -> CC=CO[Si](C)(C)C + S (hydrogen sulfide)
Broken: C-S in C[Si](C)(C)OC=CS 372, C-H in C (methane) 438
Formed: C-C in CC=CO[Si](C)(C)C 429, S-H in S (hydrogen sulfide) 380
ΔH = 810 - 809 = 1 kJ/mol

N#CC=CC#N + CCl (chloromethane) -> CC(C#N)=CC#N + Cl (hydrogen chloride)
Broken: C-H in N#CC=CC#N 456, C-Cl in CCl (chloromethane) 350
Formed: C-C in CC(C#N)=CC#N 429, H-Cl in Cl (hydrogen chloride) 431
ΔH = 806 - 860 = -54 kJ/mol